**Heats of reaction, computed (gas phase, 298.15 K, ±0.03 eV)**

reaction: type; reaction enthalpy (eV)
- CC(C)C(C)(C)CC(=O)O -> CC(C)C(C)(C)C + carbon dioxide, O=C=O: loss of carbon dioxide; -0.333
- CC(C)C(C)(C)CC(=O)O + methane, C -> CCC(C)(C)C(C)C + formic acid, O=CO: exchange of groups with methane; 0.429
- CC(C)C(C)(C)CC(=O)O + chlorine, ClCl -> CC(CCl)C(C)(C)CC(=O)O + hydrogen chloride, Cl: chlorination of a saturated carbon; -1.217
- CC(C)C(C)(C)CC(=O)O + methanol, CO -> COC(=O)CC(C)(C)C(C)C + water, O: esterification with methanol; -0.226
- CC(C)C(C)(C)CC(=O)O + chlorine, ClCl -> CC(C)C(C)(C)C(Cl)C(=O)O + hydrogen chloride, Cl: chlorination of a saturated carbon; -1.095
- CC(C)C(C)(C)CC(=O)O + methylamine, CN -> CNC(=O)CC(C)(C)C(C)C + water, O: condensation of the acid with methylamine; -0.282